Calculated geometry of CC(=O)C/C=C(\C)c1cccs1, C10H12OS (gas phase, Å, at the energy minimum):

Rotational constants (GHz): 1.876, 0.393, 0.368

24
CC(=O)C/C=C(\C)c1cccs1
C -3.114 1.400 -0.348
C -1.825 2.178 -0.327
O -1.648 3.112 0.422
C -0.738 1.720 -1.288
C -0.196 0.376 -0.874
C 0.703 0.181 0.106
C 1.260 1.287 0.955
C 1.183 -1.178 0.386
C 1.298 -2.243 -0.473
C 1.770 -3.423 0.159
C 2.018 -3.238 1.490
S 1.683 -1.633 1.975
H -3.620 1.570 -1.300
H -3.755 1.720 0.467
H -2.912 0.332 -0.272
H 0.035 2.485 -1.301
H -1.164 1.642 -2.289
H -0.591 -0.492 -1.385
H 1.032 1.104 2.007
H 2.347 1.327 0.865
H 0.840 2.255 0.698
H 1.076 -2.169 -1.526
H 1.930 -4.360 -0.352
H 2.386 -3.953 2.204